**Computed electron affinities of radicals (isolated molecules, 298.15 K, ±1.9 kJ/mol)**

radical	anion	electron affinity (kJ/mol)
CNC(=O)O[CH]C#N	CNC(=O)O[CH-]C#N	146.0
O=C1[CH]CO1	O=C1[CH-]CO1	185.1
C[N]C(=O)OCC#N	C[N-]C(=O)OCC#N	302.5